Conformers, computed (isolated molecules, atoms numbered as in the SMILES, hydrogens last, ±0.1 kcal/mol):

**OCCc1c(NO)cccc1NO[C@@H](C#Cn1cnnc1)CO**

| conformer | shape | ΔE (kcal/mol) |
| --- | --- | --- |
| 1 | H24-O1-C2-C3 79°; O1-C2-C3-C4 -59°; C2-C3-C4-C5 86°; C4-C5-N6-O7 -176°; C5-N6-O7-H30 -111°; hydrogen bond N6-H···O1 2.18 Å; hydrogen bond O7-H···N19 2.18 Å | 0.00 |
| 2 | H24-O1-C2-C3 -89°; O1-C2-C3-C4 59°; C2-C3-C4-C5 89°; C4-C5-N6-O7 77°; C5-N6-O7-H30 -138°; hydrogen bond N12-H···O1 2.09 Å | 0.69 |
| 3 | H24-O1-C2-C3 73°; O1-C2-C3-C4 77°; C2-C3-C4-C5 98°; C4-C5-N6-O7 -169°; C5-N6-O7-H30 -120°; hydrogen bond N12-H···O1 2.03 Å | 2.23 |
| 4 | H24-O1-C2-C3 -62°; O1-C2-C3-C4 -176°; C2-C3-C4-C5 84°; C4-C5-N6-O7 163°; C5-N6-O7-H30 123° | 2.37 |
| 5 | H24-O1-C2-C3 -62°; O1-C2-C3-C4 -174°; C2-C3-C4-C5 90°; C4-C5-N6-O7 -164°; C5-N6-O7-H30 -122° | 4.17 |

**OCCc1c[nH]c2c1SCC2**

| conformer | shape | ΔE (kcal/mol) |
| --- | --- | --- |
| 1 | H12-O1-C2-C3 52°; O1-C2-C3-C4 -62°; C2-C3-C4-C5 102° | 0.00 |
| 2 | H12-O1-C2-C3 63°; O1-C2-C3-C4 -64°; C2-C3-C4-C5 -100° | 0.68 |
| 3 | H12-O1-C2-C3 -56°; O1-C2-C3-C4 70°; C2-C3-C4-C5 106° | 0.71 |
| 4 | H12-O1-C2-C3 -47°; O1-C2-C3-C4 62°; C2-C3-C4-C5 26° | 1.59 |
| 5 | H12-O1-C2-C3 -178°; O1-C2-C3-C4 179°; C2-C3-C4-C5 112° | 1.77 |

**OCCc1c[nH]nc1[C@@H](OC/C=N/O)O[C@H]1CCN1**

| conformer | shape | ΔE (kcal/mol) |
| --- | --- | --- |
| 1 | H20-O1-C2-C3 80°; O1-C2-C3-C4 -53°; C2-C3-C4-C5 114°; N7-C8-C9-O10 136°; C8-C9-O10-C11 -161°; hydrogen bond O1-H···N19 1.96 Å | 0.00 |
| 2 | H20-O1-C2-C3 25°; O1-C2-C3-C4 60°; C2-C3-C4-C5 96°; N7-C8-C9-O10 -179°; C8-C9-O10-C11 -158°; hydrogen bond O1-H···O10 1.83 Å; hydrogen bond N19-H···O1 2.18 Å | 3.85 |
| 3 | H20-O1-C2-C3 36°; O1-C2-C3-C4 57°; C2-C3-C4-C5 80°; N7-C8-C9-O10 121°; C8-C9-O10-C11 -173°; hydrogen bond O1-H···O15 2.03 Å | 3.94 |
| 4 | H20-O1-C2-C3 -22°; O1-C2-C3-C4 -60°; C2-C3-C4-C5 -22°; N7-C8-C9-O10 74°; C8-C9-O10-C11 59°; hydrogen bond O1-H···N13 1.97 Å | 5.83 |
| 5 | H20-O1-C2-C3 -172°; O1-C2-C3-C4 66°; C2-C3-C4-C5 92°; N7-C8-C9-O10 -27°; C8-C9-O10-C11 -170° | 7.73 |

**OCCc1cc(C#Cc2nc(O)oc2Cc2ccccc2)ccn1**

| conformer | shape | ΔE (kcal/mol) |
| --- | --- | --- |
| 1 | H25-O1-C2-C3 48°; O1-C2-C3-C4 -70°; C2-C3-C4-C5 -132°; N10-C11-O12-H31 0°; O13-C14-C15-C16 -156°; hydrogen bond O1-H···N24 2.01 Å | 0.00 |
| 2 | H25-O1-C2-C3 -49°; O1-C2-C3-C4 70°; C2-C3-C4-C5 136°; N10-C11-O12-H31 0°; O13-C14-C15-C16 158°; hydrogen bond O1-H···N24 2.01 Å | 0.31 |
| 3 | H25-O1-C2-C3 53°; O1-C2-C3-C4 -71°; C2-C3-C4-C5 -140°; N10-C11-O12-H31 0°; O13-C14-C15-C16 73°; hydrogen bond O1-H···N24 2.02 Å | 0.68 |
| 4 | H25-O1-C2-C3 -53°; O1-C2-C3-C4 71°; C2-C3-C4-C5 141°; N10-C11-O12-H31 0°; O13-C14-C15-C16 101°; hydrogen bond O1-H···N24 2.03 Å | 1.55 |